# Conformers of CO/C(CS)=N/CS (calculated, gas phase, atoms numbered as in the SMILES, hydrogens last, machine-learned potential, ±0.4 kJ/mol)

| conformer | shape | energy above the lowest (kJ/mol) |
| --- | --- | --- |
| 1 | C1-O2-C3-C4 -178°; O2-C3-C4-S5 91°; C3-C4-S5-H14 -58°; C3-N6-C7-S8 -82°; N6-C7-S8-H17 -55° | 0.00 |
| 2 | C1-O2-C3-C4 176°; O2-C3-C4-S5 -84°; C3-C4-S5-H14 -60°; C3-N6-C7-S8 -92°; N6-C7-S8-H17 -52° | 1.15 |
| 3 | C1-O2-C3-C4 -178°; O2-C3-C4-S5 68°; C3-C4-S5-H14 -67°; C3-N6-C7-S8 75°; N6-C7-S8-H17 55° | 4.85 |
| 4 | C1-O2-C3-C4 178°; O2-C3-C4-S5 -88°; C3-C4-S5-H14 59°; C3-N6-C7-S8 85°; N6-C7-S8-H17 179° | 5.46 |
| 5 | C1-O2-C3-C4 178°; O2-C3-C4-S5 -97°; C3-C4-S5-H14 -179°; C3-N6-C7-S8 85°; N6-C7-S8-H17 56° | 5.61 |